Conformers, computed (isolated molecules, atoms numbered as in the SMILES, hydrogens last, from a machine-learned potential, ±0.4 kJ/mol)

**CO[C@@]12CCCCC[C@@H]1C[C@H](S(N)(=O)=O)C2**

conformer	shape	energy above the lowest (kJ/mol)
1	C1-O2-C3-C4 52°; C10-C11-S12-N13 64°; C11-S12-N13-H34 -118°	0.0
2	C1-O2-C3-C4 51°; C10-C11-S12-N13 -179°; C11-S12-N13-H34 120°	0.7
3	C1-O2-C3-C4 51°; C10-C11-S12-N13 -60°; C11-S12-N13-H34 -119°	1.3
4	C1-O2-C3-C4 -56°; C10-C11-S12-N13 63°; C11-S12-N13-H34 114°	7.7

**CO[C@@]12CCCCC[C@H]1C[C@H](S(N)(=O)=O)C2**

conformer	shape	energy above the lowest (kJ/mol)
1	C1-O2-C3-C4 65°; C10-C11-S12-N13 64°; C11-S12-N13-H34 115°	0.0
2	C1-O2-C3-C4 52°; C10-C11-S12-N13 64°; C11-S12-N13-H34 -120°	0.8
3	C1-O2-C3-C4 66°; C10-C11-S12-N13 -57°; C11-S12-N13-H34 -119°	1.2
4	C1-O2-C3-C4 59°; C10-C11-S12-N13 179°; C11-S12-N13-H34 -116°	2.2

**C#C[C@@H](C)CCC=O**

conformer	shape	energy above the lowest (kJ/mol)
1	C2-C3-C5-C6 61°; C3-C5-C6-C7 72°; C5-C6-C7-O8 4°	0.0
2	C2-C3-C5-C6 60°; C3-C5-C6-C7 179°; C5-C6-C7-O8 0°	2.3
3	C2-C3-C5-C6 -61°; C3-C5-C6-C7 176°; C5-C6-C7-O8 0°	5.1
4	C2-C3-C5-C6 60°; C3-C5-C6-C7 -176°; C5-C6-C7-O8 -118°	5.9
5	C2-C3-C5-C6 -64°; C3-C5-C6-C7 -91°; C5-C6-C7-O8 -7°	6.8

**O=C(O)c1nonc1NC(=O)[C@@H]1OCS[C@@H]1CCO**

conformer	shape	energy above the lowest (kJ/mol)
1	O1-C2-O3-H20 0°; O1-C2-C4-N5 175°; N7-C8-N9-C10 30°; C8-N9-C10-O11 -17°; N9-C10-C12-O13 -12°; hydrogen bond N9-H···O1 2.11 Å; hydrogen bond O19-H···O13 2.06 Å	0.0
2	O1-C2-O3-H20 0°; O1-C2-C4-N5 -179°; N7-C8-N9-C10 -4°; C8-N9-C10-O11 0°; N9-C10-C12-O13 9°; hydrogen bond N9-H···O1 2.14 Å	0.2
3	O1-C2-O3-H20 0°; O1-C2-C4-N5 180°; N7-C8-N9-C10 0°; C8-N9-C10-O11 -1°; N9-C10-C12-O13 4°; hydrogen bond N9-H···O1 2.14 Å	2.2
4	O1-C2-O3-H20 180°; O1-C2-C4-N5 -179°; N7-C8-N9-C10 -2°; C8-N9-C10-O11 -2°; N9-C10-C12-O13 20°; hydrogen bond O3-H···N5 2.24 Å; hydrogen bond N9-H···O1 2.18 Å	5.2
5	O1-C2-O3-H20 0°; O1-C2-C4-N5 -179°; N7-C8-N9-C10 0°; C8-N9-C10-O11 -1°; N9-C10-C12-O13 -10°; hydrogen bond N9-H···O1 2.14 Å	8.3